Tautomers (computed, isolated molecules, 298.15 K, ±1.5 kJ/mol):

tautomer A: tautomer B | ΔH (A to B) (kJ/mol) | ΔG (A to B) (kJ/mol)
CC(=O)CC(C)N=[N+]=[N-]: CC(O)=CC(C)N=[N+]=[N-] | 40 | 42
CC(=O)CC(C)N=[N+]=[N-]: C=C(O)CC(C)N=[N+]=[N-] | 46 | 51
CC(=O)CCCN=[N+]=[N-]: CC(O)=CCCN=[N+]=[N-] | 39 | 43
CC(=O)CCCN=[N+]=[N-]: C=C(O)CCCN=[N+]=[N-] | 51 | 54
[N-]=[N+]=NCCC(N)=O: [N-]=[N+]=NCC=C(N)O | 93 | 94
[N-]=[N+]=NCCC(N)=O: [N-]=[N+]=NCCC(=N)O | 52 | 54
CC(=O)C(C)OO: CC(O)=C(C)OO | 37 | 33
CC(=O)C(C)OO: C=C(O)C(C)OO | 50 | 52
CC(=O)CC(C)OO: CC(O)=CC(C)OO | 38 | 38
CC(=O)CC(C)OO: C=C(O)CC(C)OO | 48 | 51
CC(=O)CCCOO: C=C(O)CCCOO | 68 | 62
CC(=O)CCCOO: CC(O)=CCCOO | 53 | 53
CC(=O)OCCOO: C=C(O)OCCOO | 126 | 129
CC(C=O)OO: CC(=CO)OO | 30 | 27